Computed tautomers (isolated molecules, 298.15 K, ±2 kJ/mol):

tautomer A	tautomer B	ΔH (A to B) (kJ/mol)	ΔG (A to B) (kJ/mol)	B at equilibrium (%)
C=CCc1c[nH]c(=O)nc1N	C=CCc1cnc(O)[nH]c1=N	48.8	48.7	<1
C=CCc1c[nH]c(=O)nc1N	C=CCc1c[nH]c(=O)[nH]c1=N	4.7	3.3	21
C=CCc1c[nH]c(=O)nc1N	C=CCc1c[nH]c(O)nc1=N	61.3	59.6	<1
C=CCc1c[nH]c(=O)nc1N	C=CCc1cnc(=O)[nH]c1N	29.1	28.5	<1
NC(=S)NC(F)F	N=C(S)NC(F)F	42.4	41.4	<1
NC(=S)NC(F)F	NC(S)=NC(F)F	33.3	35.1	<1
Nc1ccc(-c2cc[nH]c(=O)c2)cc1	Nc1ccc(C2=CC(=O)N=CC2)cc1	89.1	86.3	<1
Nc1ccc(-c2cc[nH]c(=O)c2)cc1	Nc1ccc(-c2ccnc(O)c2)cc1	-3.0	-2.5	74
Nc1ccc(-c2cc[nH]c(=O)c2)cc1	N=C1C=CC(=C2C=CN=C(O)C2)C=C1	163.4	162.8	<1
Nc1ccc(-c2cc[nH]c(=O)c2)cc1	N=C1C=CC(=C2CC=NC(=O)C2)C=C1	191.1	189.0	<1
CC(C)CC(=O)NCN(C)C	CC(C)CC(O)=NCN(C)C	42.3	44.4	<1
CC(C)CC(=O)NCN(C)C	CC(C)C=C(O)NCN(C)C	96.8	98.2	<1